**Tautomeric equilibria (calculated, isolated molecules, 298.15 K, machine-learned potential, ±0.018 eV)**

| tautomer A | tautomer B | ΔH (A to B) (eV) | ΔG (A to B) (eV) |
| --- | --- | --- | --- |
| CNC(=O)C(N)COC | CNC(O)C(=N)COC | 0.929 | 0.962 |
| CNC(=O)C(N)COC | CNC(O)C(N)=COC | 1.083 | 1.097 |
| CNC(=O)C(N)COC | CN=C(O)C(N)COC | 0.645 | 0.647 |
| CNC(=O)C(N)COC | CNC(O)=C(N)COC | 1.155 | 1.181 |
| CNC(=O)C(N)N(C)C | CN=C(O)C(N)N(C)C | 0.534 | 0.552 |
| CNC(=O)C(N)N(C)C | CNC(O)C(=N)N(C)C | 0.685 | 0.685 |
| CNC(=O)C(N)N(C)C | CNC(O)=C(N)N(C)C | 1.155 | 1.152 |